Dissociation curves of c1cnc[nH]1 and 2-hydroxypyridine (Oc1ccccn1), H···N (calculated, isolated molecules, molecules kept rigid in the shapes that they have in contact, zero with the same shapes far apart, machine-learned potential, ±0.4 kJ/mol)

distance (Å)	energy (kJ/mol)
1.59	-13.0
1.79	-30.2
1.99	-34.1
2.19	-31.9
2.39	-27.6
2.69	-20.5
2.99	-14.6
3.49	-8.0
3.99	-4.5
4.99	-1.6
5.99	-0.7
7.99	-0.2